## Calculated heats of reaction (gas phase, 298.15 K, from a machine-learned potential, ±0.6 kcal/mol)

reaction                                                                  reaction enthalpy (kcal/mol)  ΔG (kcal/mol)  log10 K
NCCC=CC(=O)CN + [H][H] (hydrogen) = NCCCCC(=O)CN                          -26.3                         -16.3          12.0
COCC(C)=CC(C)C + C=CC=C (1,3-butadiene) = COCC1(C)CC=CCC1C(C)C            -34.0                         -16.9          12.4
OCCl + ClCl (chlorine) = OC(Cl)Cl + Cl (hydrogen chloride)                -28.9                         -28.4          20.8
OCC1CC(F)CO1 + ClCl (chlorine) = OCC1OCC(F)C1Cl + Cl (hydrogen chloride)  -27.6                         -26.7          19.6
N#CN1CC(N)CC1=O + O (water) = NC(=O)N1CC(N)CC1=O                          -38.1                         -26.3          19.3